Calculated geometry and vibrations (isolated molecules, Å, at the energy minimum)

**NC[C@H]1CCC[C@H](N)O1, C6H14N2O**

23
C6H14N2O
H 2.806 0.832 0.806
C 0.261 -0.858 -1.663
H 2.495 -0.469 -0.132
C 1.235 1.112 -0.443
H -1.671 -0.403 -0.814
H 1.107 -1.519 -1.449
C -1.222 -0.352 1.876
H -0.696 -0.012 2.775
H 0.627 -1.024 1.074
H -0.156 -1.194 -2.612
C -0.216 -0.400 0.744
C -0.775 -0.966 -0.550
C 0.732 0.587 -1.780
H -0.111 1.208 -2.086
H -1.580 -1.366 2.062
H -1.071 -2.004 -0.389
H 1.521 0.695 -2.523
N -2.359 0.489 1.513
N 2.515 0.540 -0.117
O 0.233 0.941 0.568
H 1.360 2.192 -0.485
H -3.012 0.543 2.282
H -2.024 1.428 1.341

Harmonic vibrations (cm^-1): 106, 115, 174, 231, 270, 300, 305, 330, 404, 423, 480, 524, 613, 691, 799, 826, 845, 865, 888, 910, 936, 975, 992, 1037, 1061, 1081, 1098, 1133, 1158, 1185, 1216, 1234, 1255, 1299, 1315, 1348, 1368, 1383, 1391, 1399, 1424, 1437, 1440, 1482, 1493, 1507, 1510, 1649, 1665, 2967, 2998, 3021, 3046, 3052, 3072, 3082, 3094, 3103, 3110, 3510, 3522, 3597, 3611
Zero-point energy: 5.725 eV
Entropy at 298.15 K (vibrations below 60 cm^-1 counted as 60): 384.6 J/(mol K)
Rotational constants (GHz): 2.677, 1.224, 1.030

**NC[C@H]1CCC[C@H](O)O1, C6H13NO2**

22
C6H13NO2
H 2.009 1.552 -0.104
C 0.134 0.605 -0.417
H 1.012 3.779 -0.014
C -0.377 -1.992 0.703
H 0.775 -0.456 -2.161
C 0.692 -0.636 -1.088
H -0.843 0.850 -0.844
H 1.699 -0.822 -0.702
H -1.179 -1.683 -1.267
C -0.854 -0.696 1.326
H 0.579 -2.248 1.163
C 1.039 1.807 -0.548
N 0.404 2.975 0.051
H 1.198 2.001 -1.610
H -0.807 -0.741 2.416
H 0.223 -2.744 -1.228
C -0.203 -1.836 -0.803
H 0.254 2.795 1.035
H -1.090 -2.780 0.944
H -2.464 0.360 1.258
O -0.022 0.391 0.993
O -2.178 -0.483 0.899

Harmonic vibrations (cm^-1): 99, 123, 173, 210, 263, 288, 350, 366, 415, 428, 474, 532, 556, 730, 798, 850, 874, 883, 918, 948, 983, 1023, 1058, 1067, 1088, 1119, 1145, 1167, 1194, 1209, 1241, 1266, 1295, 1311, 1344, 1374, 1388, 1395, 1404, 1410, 1448, 1459, 1479, 1487, 1504, 1507, 1652, 2986, 3025, 3039, 3047, 3050, 3060, 3074, 3085, 3098, 3111, 3511, 3596, 3827
Zero-point energy: 5.381 eV
Entropy at 298.15 K (vibrations below 60 cm^-1 counted as 60): 383.4 J/(mol K)
Rotational constants (GHz): 2.648, 1.259, 0.981

**NC[C@H]1CCC[C@@H](O)O1, C6H13NO2**

22
C6H13NO2
H 2.074 -0.431 2.654
O 0.782 0.613 -0.149
H -1.246 -1.818 -1.101
H -1.031 1.090 -2.038
H -0.138 1.411 2.145
O 1.496 0.930 -2.277
C -1.550 -0.768 -1.049
H 0.498 -1.215 0.754
H -0.679 -0.351 -2.997
H -1.828 0.730 0.478
H -1.931 -0.926 1.080
H 2.203 0.985 1.874
C 0.066 -0.202 0.775
C -0.678 0.059 -1.987
H 1.162 -0.922 -1.439
C 0.738 0.095 -1.466
N 1.671 0.494 2.581
H 2.372 0.998 -1.889
H -2.592 -0.726 -1.365
C 0.285 0.405 2.149
C -1.401 -0.272 0.385
H -0.275 -0.179 2.881

Harmonic vibrations (cm^-1): 100, 133, 174, 189, 266, 286, 307, 356, 403, 438, 482, 502, 564, 573, 820, 860, 873, 899, 919, 950, 963, 1046, 1071, 1094, 1103, 1127, 1141, 1169, 1196, 1227, 1235, 1286, 1302, 1321, 1355, 1361, 1382, 1386, 1397, 1416, 1424, 1471, 1480, 1487, 1491, 1507, 1668, 2935, 2946, 3028, 3033, 3047, 3056, 3084, 3091, 3097, 3112, 3500, 3585, 3831
Zero-point energy: 5.365 eV
Entropy at 298.15 K (vibrations below 60 cm^-1 counted as 60): 386.4 J/(mol K)
Rotational constants (GHz): 2.380, 1.264, 0.877

**NC[C@H]1CCC[C@H](c2ccccc2)O1, C12H17NO**

31
C12H17NO
H -0.041 2.870 0.513
H 2.145 1.792 -1.154
H -0.866 -0.502 -2.294
C 1.844 1.195 -0.290
H 2.798 2.528 1.079
H 0.902 -1.923 -0.580
C -3.939 -1.320 -1.107
C -2.920 -1.081 -2.023
C -1.402 -0.553 -0.222
H 2.927 -1.891 0.858
H 1.546 1.566 1.823
C 2.265 -1.025 0.835
C -0.027 -0.200 0.271
N 0.860 3.234 0.799
C 1.797 2.125 0.921
H 2.228 -0.632 1.854
C -3.691 -1.173 0.253
C -2.428 -0.788 0.690
O 0.537 0.735 -0.643
C -1.656 -0.701 -1.584
H -4.921 -1.614 -1.452
H 2.974 -0.427 -1.099
H 1.155 3.848 0.050
H -4.480 -1.348 0.970
H 0.414 -2.131 1.101
H -3.109 -1.188 -3.082
C 0.865 -1.431 0.396
H 3.776 0.410 0.224
H -0.125 0.262 1.262
H -2.240 -0.663 1.749
C 2.813 0.030 -0.120

Harmonic vibrations (cm^-1): 20, 58, 95, 103, 161, 183, 234, 275, 278, 295, 316, 393, 409, 445, 500, 524, 538, 610, 627, 656, 710, 766, 796, 827, 860, 876, 885, 901, 923, 927, 940, 989, 997, 1006, 1011, 1020, 1049, 1066, 1072, 1094, 1110, 1124, 1146, 1172, 1191, 1196, 1217, 1239, 1249, 1295, 1311, 1326, 1339, 1353, 1372, 1381, 1386, 1391, 1404, 1406, 1413, 1478, 1487, 1489, 1500, 1507, 1534, 1634, 1656, 1674, 2982, 3032, 3033, 3035, 3048, 3050, 3079, 3085, 3091, 3096, 3166, 3181, 3191, 3202, 3208, 3492, 3571
Zero-point energy: 7.436 eV
Entropy at 298.15 K (vibrations below 60 cm^-1 counted as 60): 464.6 J/(mol K)
Rotational constants (GHz): 1.314, 0.406, 0.369

**O=C(O)[C@H]1CCC[C@@H](Br)O1, C6H9BrO3**

19
C6H9BrO3
C 1.986 -1.292 0.619
H 0.915 -0.153 -1.588
H -1.720 -0.014 -1.465
C -1.576 0.676 -0.633
H -1.450 0.513 1.525
H 1.862 1.082 -0.759
O 3.133 -0.953 0.548
C 0.854 -0.277 0.542
C -0.281 1.469 -0.811
Br -3.049 -1.245 0.882
O -0.379 -0.993 0.634
H 0.953 0.385 1.411
C -1.489 -0.129 0.642
H -2.443 1.334 -0.585
H -0.204 2.222 -0.023
C 0.921 0.535 -0.740
O 1.616 -2.567 0.763
H 0.649 -2.593 0.799
H -0.297 2.001 -1.761

Harmonic vibrations (cm^-1): 43, 102, 127, 132, 255, 272, 276, 347, 395, 466, 517, 545, 620, 669, 732, 756, 849, 881, 898, 938, 969, 1002, 1064, 1115, 1125, 1145, 1183, 1221, 1240, 1268, 1291, 1315, 1337, 1375, 1377, 1391, 1403, 1415, 1481, 1489, 1502, 1848, 3012, 3033, 3048, 3052, 3061, 3101, 3119, 3123, 3709
Zero-point energy: 4.131 eV
Entropy at 298.15 K (vibrations below 60 cm^-1 counted as 60): 411.9 J/(mol K)
Rotational constants (GHz): 1.701, 0.521, 0.413

**O=C(O)[C@H]1CCC[C@@H](Cc2ccccc2)O1, C13H16O3**

32
C13H16O3
H -0.786 -2.384 -2.516
C 1.914 -0.377 3.359
H -1.748 1.256 0.671
H 0.628 0.300 -2.883
O -2.715 1.275 0.592
H 1.684 1.279 -0.870
O -4.188 0.180 -0.668
H 0.475 2.686 3.465
C 0.480 -0.479 -0.904
H -1.908 -1.408 -0.422
C 0.523 -0.680 -2.410
H 0.698 2.439 1.019
C -3.052 0.371 -0.335
C 1.593 0.494 1.122
C 1.664 0.310 -0.368
H 2.479 -1.410 1.566
C 1.349 0.773 3.899
H -2.905 -1.129 -2.653
C -1.983 -0.603 -2.413
H 2.264 -1.165 4.010
C -1.888 -0.423 -0.910
H -0.754 -1.429 -3.988
H 0.437 -1.456 -0.403
O -0.693 0.249 -0.548
H 1.403 -1.271 -2.670
H 2.576 -0.223 -0.642
C 0.912 1.787 3.053
C 2.034 -0.513 1.980
C 1.035 1.646 1.675
H 1.254 0.881 4.970
C -0.753 -1.361 -2.900
H -2.031 0.384 -2.878

Harmonic vibrations (cm^-1): 29, 38, 51, 64, 126, 144, 147, 229, 268, 288, 347, 354, 407, 412, 434, 464, 511, 522, 555, 597, 627, 629, 700, 714, 728, 764, 823, 841, 861, 869, 884, 908, 928, 962, 962, 989, 997, 1007, 1019, 1050, 1063, 1077, 1112, 1119, 1137, 1154, 1173, 1181, 1198, 1224, 1232, 1234, 1246, 1292, 1306, 1326, 1333, 1341, 1361, 1369, 1380, 1388, 1404, 1412, 1424, 1476, 1483, 1488, 1490, 1502, 1534, 1633, 1654, 1847, 2970, 2979, 3027, 3033, 3044, 3051, 3085, 3093, 3096, 3121, 3165, 3170, 3187, 3196, 3209, 3676
Zero-point energy: 7.373 eV
Entropy at 298.15 K (vibrations below 60 cm^-1 counted as 60): 496.0 J/(mol K)
Rotational constants (GHz): 0.831, 0.355, 0.274